## Isomers, computed (isolated molecules, 298.15 K)

### C5H6N6 (±0.9 kJ/mol)

| isomer | relative enthalpy (kJ/mol) |
| --- | --- |
| N#Cn1ncnc1/C=C/NN | 12 |
| N#Cn1ncnc1/C=C\NN | 0 |

### C14H24ClN4O4P (±1.4 kJ/mol)

| isomer | relative enthalpy (kJ/mol) |
| --- | --- |
| COC[P@@](C)[C@@H]1CN[C@@H](Cl)C[C@H]1[C@@H](O)[C@@](N)(C(C)=O)c1nnco1 | 29 |
| COC[P@@](C)[C@H]1CN[C@@H](Cl)C[C@@H]1[C@H](O)[C@](N)(C(C)=O)c1nnco1 | 0 |
| COC[P@@](C)[C@@H]1CN[C@H](Cl)C[C@@H]1[C@H](O)[C@@](N)(C(C)=O)c1nnco1 | 0 |

### C5H6O4S (±1.9 kJ/mol)

| isomer | relative enthalpy (kJ/mol) |
| --- | --- |
| O=C(O)CC(=O)C(=O)CS | 0 |
| C[S@@](=O)[C@@H]1CC(=O)OC1=O | 29 |

### C8H18O2Si (±2 kJ/mol)

| isomer | relative enthalpy (kJ/mol) |
| --- | --- |
| CC[C@@H](O)C(=O)C[Si](C)(C)C | 0 |
| CCCC(=O)[C@@H](O)[Si](C)(C)C | 24 |

### C14H16ClN3O2S (±1.3 kJ/mol)

| isomer | relative enthalpy (kJ/mol) |
| --- | --- |
| C=C[C@@]1(C#Cc2[nH]ncc2C)[C@@H]2C[C@@](Cl)(S(N)(=O)=O)C[C@@H]21 | 17 |
| C=C[C@]1(C#Cc2[nH]ncc2C)[C@@H]2C[C@@](Cl)(S(N)(=O)=O)C[C@@H]21 | 38 |
| C=C[C@@]1(C#Cc2[nH]ncc2C)[C@@H]2C[C@](Cl)(S(N)(=O)=O)C[C@@H]21 | 0 |

### C7H4N2O2 (±0.9 kJ/mol)

| isomer | relative enthalpy (kJ/mol) |
| --- | --- |
| C#C[C@@H]1C(=O)NC(=O)[C@H]1C#N | 0 |
| C#C[C@@H]1C(=O)NC(=O)[C@@H]1C#N | 5 |